Acidities of C=C(NC(C)=O)C1CC1, computed (isolated molecules, 298.15 K, ±2 kJ/mol):

ion formed,atom,deprotonation enthalpy (kJ/mol)
C=C([N-]C(C)=O)C1CC1,N,1468
C=C(NC([CH2-])=O)C1CC1,C,1556